Computed conformers (isolated molecules, atoms numbered as in the SMILES, hydrogens last, from a machine-learned potential, ±0.1 kcal/mol):

**O=C(c1cc[nH]n1)c1cccc(S(=O)(=O)Nc2cccnc2)c1O**

conformer	shape	ΔE (kcal/mol)
1	O1-C2-C3-C4 -7°; O1-C2-C8-C9 176°; C11-C12-S13-O14 12°; C12-S13-N16-C17 -56°; S13-N16-C17-C18 -63°; hydrogen bond O24-H···O1 1.61 Å	0.00
2	O1-C2-C3-C4 -11°; O1-C2-C8-C9 174°; C11-C12-S13-O14 121°; C12-S13-N16-C17 57°; S13-N16-C17-C18 64°; hydrogen bond O24-H···O1 1.61 Å	0.03
3	O1-C2-C3-C4 -11°; O1-C2-C8-C9 173°; C11-C12-S13-O14 -11°; C12-S13-N16-C17 55°; S13-N16-C17-C18 -117°; hydrogen bond O24-H···O1 1.62 Å	0.96
4	O1-C2-C3-C4 15°; O1-C2-C8-C9 52°; C11-C12-S13-O14 -164°; C12-S13-N16-C17 88°; S13-N16-C17-C18 105°; hydrogen bond N6-H···N21 2.20 Å; hydrogen bond O24-H···O14 1.76 Å	3.21
5	O1-C2-C3-C4 -5°; O1-C2-C8-C9 22°; C11-C12-S13-O14 -11°; C12-S13-N16-C17 59°; S13-N16-C17-C18 67°; hydrogen bond O24-H···N7 1.65 Å	3.86

**O=C(Cc1cccc2c(CCO)[nH]nc12)C1CC1**

conformer	shape	ΔE (kcal/mol)
1	O1-C2-C3-C4 -112°; C2-C3-C4-C5 82°; C8-C9-C10-C11 134°; C9-C10-C11-O12 65°; C10-C11-O12-H28 -179°; hydrogen bond N13-H···O12 2.18 Å	0.00
2	O1-C2-C3-C4 -109°; C2-C3-C4-C5 83°; C8-C9-C10-C11 -138°; C9-C10-C11-O12 -65°; C10-C11-O12-H28 -178°; hydrogen bond N13-H···O12 2.16 Å	0.05
3	O1-C2-C3-C4 113°; C2-C3-C4-C5 -81°; C8-C9-C10-C11 -85°; C9-C10-C11-O12 -61°; C10-C11-O12-H28 75°	1.43

**C[Si](C)(C)[C@@H](N)C(=O)NCB(O)O**

conformer	shape	ΔE (kcal/mol)
1	C1-Si2-C5-N6 -79°; Si2-C5-N6-H24 -40°; Si2-C5-C7-O8 69°; C5-C7-N9-C10 169°; C7-N9-C10-B11 62°; hydrogen bond N9-H···N6 2.13 Å; hydrogen bond O12-H···O8 1.75 Å	0.00
2	C1-Si2-C5-N6 -79°; Si2-C5-N6-H24 -40°; Si2-C5-C7-O8 68°; C5-C7-N9-C10 169°; C7-N9-C10-B11 67°; hydrogen bond N9-H···N6 2.14 Å; hydrogen bond O12-H···O8 1.78 Å	3.63
3	C1-Si2-C5-N6 -174°; Si2-C5-N6-H24 55°; Si2-C5-C7-O8 70°; C5-C7-N9-C10 173°; C7-N9-C10-B11 64°; hydrogen bond O12-H···O8 1.77 Å	3.89

**CC(C)C/C=C\c1cccc(CO)c1**

conformer	shape	ΔE (kcal/mol)
1	C1-C2-C4-C5 63°; C2-C4-C5-C6 -133°; C5-C6-C7-C8 140°; C10-C11-C12-O13 44°; C11-C12-O13-H31 56°	0.00
2	C1-C2-C4-C5 173°; C2-C4-C5-C6 131°; C5-C6-C7-C8 43°; C10-C11-C12-O13 42°; C11-C12-O13-H31 56°	0.06
3	C1-C2-C4-C5 64°; C2-C4-C5-C6 -134°; C5-C6-C7-C8 -40°; C10-C11-C12-O13 46°; C11-C12-O13-H31 56°	0.07
4	C1-C2-C4-C5 64°; C2-C4-C5-C6 -136°; C5-C6-C7-C8 142°; C10-C11-C12-O13 -49°; C11-C12-O13-H31 -54°	0.08
5	C1-C2-C4-C5 -65°; C2-C4-C5-C6 130°; C5-C6-C7-C8 41°; C10-C11-C12-O13 137°; C11-C12-O13-H31 -56°	0.11

**COC[C@@H]1NC(=O)[C@@H]1Cc1ccccc1**

conformer	shape	ΔE (kcal/mol)
1	C1-O2-C3-C4 175°; O2-C3-C4-N5 172°; C6-C8-C9-C10 -54°; C8-C9-C10-C11 63°	0.00
2	C1-O2-C3-C4 176°; O2-C3-C4-N5 -72°; C6-C8-C9-C10 -58°; C8-C9-C10-C11 -116°	0.05
3	C1-O2-C3-C4 179°; O2-C3-C4-N5 -67°; C6-C8-C9-C10 90°; C8-C9-C10-C11 123°	0.22
4	C1-O2-C3-C4 -175°; O2-C3-C4-N5 51°; C6-C8-C9-C10 -169°; C8-C9-C10-C11 117°	0.60
5	C1-O2-C3-C4 -180°; O2-C3-C4-N5 179°; C6-C8-C9-C10 91°; C8-C9-C10-C11 124°	0.63

**COC[C@@H]1NC(=O)[C@H]1Cc1ccccc1**

conformer	shape	ΔE (kcal/mol)
1	C1-O2-C3-C4 178°; O2-C3-C4-N5 -69°; C6-C8-C9-C10 56°; C8-C9-C10-C11 101°	0.00
2	C1-O2-C3-C4 179°; O2-C3-C4-N5 -68°; C6-C8-C9-C10 172°; C8-C9-C10-C11 79°	0.08
3	C1-O2-C3-C4 180°; O2-C3-C4-N5 -68°; C6-C8-C9-C10 170°; C8-C9-C10-C11 80°	0.08
4	C1-O2-C3-C4 -179°; O2-C3-C4-N5 172°; C6-C8-C9-C10 54°; C8-C9-C10-C11 -81°	0.45
5	C1-O2-C3-C4 180°; O2-C3-C4-N5 173°; C6-C8-C9-C10 57°; C8-C9-C10-C11 98°	0.45